Reaction energies (calculated, gas phase, 298.15 K, ±0.5 to 1.1 kcal/mol):

| reaction | type | heat of reaction (kcal/mol) | Gibbs energy of reaction (kcal/mol) |
| --- | --- | --- | --- |
| C=CC(SC=CC1CC1)c1ccc(OC)cc1 + hydrogen chloride (Cl) ⇌ COc1ccc(C(SC=CC2CC2)C(C)Cl)cc1 | addition of hydrogen chloride to the C=C bond | -17.1 | -5.7 |
| C=CC(SC=CC1CC1)c1ccc(OC)cc1 + chlorine (ClCl) ⇌ C=CC(SC=CC1CC1)c1ccc(OC)cc1Cl + hydrogen chloride (Cl) | chlorination of the aromatic ring | -27.4 | -26.6 |
| C=CC(SC=CC1CC1)c1ccc(OC)cc1 + water (O) ⇌ C=CC(SCC(O)C1CC1)c1ccc(OC)cc1 | addition of water to the C=C bond | -11.1 | 0.9 |
| C=CC(SC=CC1CC1)c1ccc(OC)cc1 + hydrogen bromide (Br) ⇌ COc1ccc(C(SC=CC2CC2)C(C)Br)cc1 | addition of hydrogen bromide to the C=C bond | -18.6 | -7.1 |
| CC#CN1C(=O)CC(=O)NC1=O + hydrogen ([H][H]) ⇌ CC=CN1C(=O)CC(=O)NC1=O | hydrogenation of the C#C bond to C=C | -48.2 | -37.7 |
| CC#CN1C(=O)CC(=O)NC1=O + methane (C) ⇌ C#CN1C(=O)CC(=O)NC1=O + ethane (CC) | exchange of groups with methane | 8.0 | 8.2 |
| CC#CN1C(=O)CC(=O)NC1=O + chlorine (ClCl) ⇌ CC#CN1C(=O)NC(=O)C(Cl)C1=O + hydrogen chloride (Cl) | chlorination of a saturated carbon | -20.5 | -19.5 |
| CC#CN1C(=O)CC(=O)NC1=O + chlorine (ClCl) ⇌ O=C1CC(=O)N(C#CCCl)C(=O)N1 + hydrogen chloride (Cl) | chlorination of a saturated carbon | -23.5 | -22.4 |
| c1ccc(-c2cccc(-c3ccccc3)n2)cc1 + nitric acid (O[N+](=O)[O-]) ⇌ O=[N+]([O-])c1ccc(-c2ccccc2)nc1-c1ccccc1 + water (O) | nitration of the aromatic ring with nitric acid | -24.1 | -23.1 |
| c1ccc(-c2cccc(-c3ccccc3)n2)cc1 + nitric acid (O[N+](=O)[O-]) ⇌ O=[N+]([O-])c1ccc(-c2cccc(-c3ccccc3)n2)cc1 + water (O) | nitration of the aromatic ring with nitric acid | -30.8 | -29.7 |
| c1ccc(-c2cccc(-c3ccccc3)n2)cc1 + chlorine (ClCl) ⇌ Clc1cccc(-c2cccc(-c3ccccc3)n2)c1 + hydrogen chloride (Cl) | chlorination of the aromatic ring | -29.5 | -29.2 |
| c1ccc(-c2cccc(-c3ccccc3)n2)cc1 + chlorine (ClCl) ⇌ Clc1ccc(-c2ccccc2)nc1-c1ccccc1 + hydrogen chloride (Cl) | chlorination of the aromatic ring | -26.1 | -25.9 |
| C#CCCCCSC + chlorine (ClCl) ⇌ C#CCCCCSCCl + hydrogen chloride (Cl) | chlorination of a saturated carbon | -27.4 | -27.0 |
| C#CCCCCSC + hydrogen ([H][H]) ⇌ C=CCCCCSC | hydrogenation of the C#C bond to C=C | -39.4 | -30.6 |
| C#CCCCCSC + methane (C) ⇌ C#CCCCC + dimethyl sulfide (CSC) | exchange of groups with methane | 3.6 | 1.2 |
| C#CCCCCSC + hydrogen peroxide (OO) ⇌ C#CCCCCS(C)=O + water (O) | oxidation of the sulfur atom with hydrogen peroxide | -52.8 | -51.1 |